Enthalpies of homolysis (calculated, isolated molecules, 298.15 K, from a machine-learned potential, ±0.03 eV)

COc1ccc(OC(C)=O)nc1:

bond	radicals formed	enthalpy of homolysis (eV)
C-H	COc1c[c]c(OC(C)=O)nc1 + [H]	4.950
C-H	COc1[c]cc(OC(C)=O)nc1 + [H]	4.898
C-H	COc1[c]nc(OC(C)=O)cc1 + [H]	4.637
C-O	C[O] + CC(=O)Oc1cc[c]cn1	4.424
C-H	[CH2]C(=O)Oc1ccc(OC)cn1 + [H]	4.276
C-O	COc1cc[c]nc1 + CC([O])=O	4.273
C-H	[CH2]Oc1ccc(OC(C)=O)nc1 + [H]	4.255
C-C	COc1ccc(O[C]=O)nc1 + [CH3]	4.007
C-O	COc1ccc([O])nc1 + C[C]=O	3.277
C-O	[CH3] + CC(=O)Oc1ccc([O])cn1	2.815

COc1ccc(CC(=O)ON=CCO)cc1:

bond	radicals formed	enthalpy of homolysis (eV)
C-H	COc1[c]cc(CC(=O)ON=CCO)cc1 + [H]	4.932
C-H	COc1c[c]c(CC(=O)ON=CCO)cc1 + [H]	4.893
O-H	COc1ccc(CC(=O)ON=CC[O])cc1 + [H]	4.657
C-H	COc1ccc(CC(=O)ON=[C]CO)cc1 + [H]	4.551
C-O	C[O] + O=C(Cc1cc[c]cc1)ON=CCO	4.426
C-C	COc1cc[c]cc1 + [CH2]C(=O)ON=CCO	4.310
C-H	[CH2]Oc1ccc(CC(=O)ON=CCO)cc1 + [H]	4.250
C-C	[CH]=NOC(=O)Cc1ccc(OC)cc1 + [CH2]O	4.070
C-H	COc1ccc([CH]C(=O)ON=CCO)cc1 + [H]	3.573
C-O	[CH2]C=NOC(=O)Cc1ccc(OC)cc1 + [OH]	3.493
C-C	[CH2]c1ccc(OC)cc1 + O=[C]ON=CCO	3.431
C-H	COc1ccc(CC(=O)ON=C[CH]O)cc1 + [H]	3.370
C-O	COc1ccc(C[C]=O)cc1 + [O]N=CCO	3.195
C-O	[CH3] + [O]c1ccc(CC(=O)ON=CCO)cc1	2.814
N-O	COc1ccc(CC([O])=O)cc1 + [N]=CCO	2.235